Enthalpies of homolysis of C#CC=CCS(C)(=O)=O (computed, isolated molecules, 298.15 K, machine-learned potential, ±2 kJ/mol):

bond: radicals formed | enthalpy of homolysis (kJ/mol)
- C-C: [C]#C + [CH]=CCS(C)(=O)=O | 584.5
- C-C: [CH]=CC#C + [CH2]S(C)(=O)=O | 451.5
- C-S: C#CC=C[CH2] + C[S](=O)=O | 229.4
- C-S: C#CC=CC[S](=O)=O + methyl radical ([CH3]) | 305.5
- C-H: [C]#CC=CCS(C)(=O)=O + hydrogen atom ([H]) | 548.4
- C-H: C#C[C]=CCS(C)(=O)=O + hydrogen atom ([H]) | 431.9
- C-H: C#CC=[C]CS(C)(=O)=O + hydrogen atom ([H]) | 470.9
- C-H: C#CC=C[CH]S(C)(=O)=O + hydrogen atom ([H]) | 356.2
- C-H: C#CC=CCS([CH2])(=O)=O + hydrogen atom ([H]) | 437.4